## Conformers of CC(=O)CC[C@H](CCl)N=O (computed, isolated molecules, atoms numbered as in the SMILES, hydrogens last, machine-learned potential, ±0.1 kcal/mol)

conformer,shape,relative energy (kcal/mol)
1,C1-C2-C4-C5 -168°; C2-C4-C5-C6 70°; C4-C5-C6-C7 -170°; C5-C6-C7-Cl8 179°; C5-C6-N9-O10 -101°,0.00
2,C1-C2-C4-C5 178°; C2-C4-C5-C6 174°; C4-C5-C6-C7 -178°; C5-C6-C7-Cl8 176°; C5-C6-N9-O10 -110°,0.86
3,C1-C2-C4-C5 -171°; C2-C4-C5-C6 68°; C4-C5-C6-C7 -165°; C5-C6-C7-Cl8 -52°; C5-C6-N9-O10 -95°,1.11
4,C1-C2-C4-C5 -97°; C2-C4-C5-C6 -60°; C4-C5-C6-C7 -53°; C5-C6-C7-Cl8 -52°; C5-C6-N9-O10 -5°,1.18
5,C1-C2-C4-C5 -166°; C2-C4-C5-C6 66°; C4-C5-C6-C7 -178°; C5-C6-C7-Cl8 68°; C5-C6-N9-O10 -98°,1.18